Bond strengths, calculated (isolated molecules, 298.15 K, ±0.5 kcal/mol)

ON=Cc1nnc(O)o1

bond: radicals formed; bond dissociation enthalpy (kcal/mol)
- N-O: hydroxyl radical, [OH] + [N]=Cc1nnc(O)o1; 64.3
- C-C: [CH]=NO + Oc1nn[c]o1; 120.0
- C-O: ON=Cc1nn[c]o1 + hydroxyl radical, [OH]; 123.3
- O-H: [O]N=Cc1nnc(O)o1 + hydrogen atom, [H]; 84.9
- C-H: ON=[C]c1nnc(O)o1 + hydrogen atom, [H]; 108.2
- O-H: [O]c1nnc(C=NO)o1 + hydrogen atom, [H]; 80.9

C=CCC#CCC(N)=O

- C-C: vinyl radical, [CH]=C + [CH2]C#CCC(N)=O; 89.5
- C-C: allyl radical, [CH2]C=C + [C]#CCC(N)=O; 110.6
- C-C: [C]#CCC=C + [CH2]C(N)=O; 122.3
- C-C: [CH2]C#CCC=C + N[C]=O; 76.9
- C-N: C=CCC#CC[C]=O + amino radical, [NH2]; 101.0
- C-H: [CH]=CCC#CCC(N)=O + hydrogen atom, [H]; 112.1
- C-H: C=[C]CC#CCC(N)=O + hydrogen atom, [H]; 109.2
- C-H: C=C[CH]C#CCC(N)=O + hydrogen atom, [H]; 78.8
- C-H: C=CCC#C[CH]C(N)=O + hydrogen atom, [H]; 85.9
- N-H: C=CCC#CCC([NH])=O + hydrogen atom, [H]; 114.7

COc1[nH]nnc1O

- C-O: methyl radical, [CH3] + [O]c1[nH]nnc1O; 48.3
- C-O: methoxy radical, C[O] + Oc1[c][nH]nn1; 106.2
- C-O: COc1[c]nn[nH]1 + hydroxyl radical, [OH]; 115.4
- C-H: [CH2]Oc1[nH]nnc1O + hydrogen atom, [H]; 98.8
- N-H: COC1=C(O)N=N[N]1 + hydrogen atom, [H]; 84.3
- O-H: COc1[nH]nnc1[O] + hydrogen atom, [H]; 79.4

CP(C)C=CCCl

- C-P: methyl radical, [CH3] + C[P]C=CCCl; 70.5
- C-P: C[P]C + [CH]=CCCl; 85.1
- C-C: [CH]=CP(C)C + [CH2]Cl; 97.8
- C-Cl: [CH2]C=CP(C)C + chlorine atom, [Cl]; 69.0
- C-H: [CH2]P(C)C=CCCl + hydrogen atom, [H]; 97.8
- C-H: CP(C)[C]=CCCl + hydrogen atom, [H]; 102.0
- C-H: CP(C)C=[C]CCl + hydrogen atom, [H]; 107.4
- C-H: CP(C)C=C[CH]Cl + hydrogen atom, [H]; 82.6

cyanomethyloxirane, N#CCC1CO1

- C-C: [C]#N + [CH2]C1CO1; 117.2
- C-C: [CH2]C#N + [CH]1CO1; 88.3
- C-H: N#C[CH]C1CO1 + hydrogen atom, [H]; 91.6
- C-H: N#CC[C]1CO1 + hydrogen atom, [H]; 104.1
- C-H: N#CCC1[CH]O1 + hydrogen atom, [H]; 104.5

O=C(O)n1ccnc1

- C-O: O=[C]n1ccnc1 + hydroxyl radical, [OH]; 111.0
- C-N: O=[C]O + C1=CN=C[N]1; 87.9
- O-H: [O]C(=O)n1ccnc1 + hydrogen atom, [H]; 112.0
- C-H: O=C(O)n1[c]cnc1 + hydrogen atom, [H]; 121.7
- C-H: O=C(O)n1c[c]nc1 + hydrogen atom, [H]; 118.2
- C-H: O=C(O)n1[c]ncc1 + hydrogen atom, [H]; 117.7